Proton affinities of CP(C)CC(=O)OO[N+](=O)[O-] (calculated, isolated molecules, 298.15 K, from a machine-learned potential, ±0.5 kcal/mol)

ion formed: atom; proton affinity (kcal/mol)
- C[PH+](C)CC(=O)OO[N+](=O)[O-]: P; 218.1
- CP(C)CC(=[OH+])OO[N+](=O)[O-]: O; 188.9